Enthalpies of homolysis (computed, gas phase, 298.15 K, some bonds left out, from a machine-learned potential, ±0.5 kcal/mol)

CSCOC(=O)CBr

bond: radicals formed | enthalpy of homolysis (kcal/mol)
- C-S: [CH3] + O=C(CBr)OC[S] | 73.8
- C-S: C[S] + [CH2]OC(=O)CBr | 72.3
- C-O: [CH2]SC + [O]C(=O)CBr | 81.5
- C-O: CSC[O] + O=[C]CBr | 94.9
- C-C: CSCO[C]=O + [CH2]Br | 88.9
- C-Br: [CH2]C(=O)OCSC + [Br] | 62.9
- C-H: [CH2]SCOC(=O)CBr + [H] | 95.0
- C-H: CS[CH]OC(=O)CBr + [H] | 94.5
- C-H: CSCOC(=O)[CH]Br + [H] | 93.0

CN(C)CNS(=O)(=O)CF

- C-N: [CH3] + C[N]CNS(=O)(=O)CF | 81.6
- C-N: C[N]C + [CH2]NS(=O)(=O)CF | 79.2
- C-N: [CH2]N(C)C + [NH]S(=O)(=O)CF | 87.9
- N-S: CN(C)C[NH] + O=[S](=O)CF | 78.2
- C-S: CN(C)CN[S](=O)=O + [CH2]F | 71.6
- C-F: [CH2]S(=O)(=O)NCN(C)C + [F] | 110.4
- C-H: [CH2]N(C)CNS(=O)(=O)CF + [H] | 93.5
- C-H: CN(C)[CH]NS(=O)(=O)CF + [H] | 93.6
- N-H: CN(C)C[N]S(=O)(=O)CF + [H] | 103.6
- C-H: CN(C)CNS(=O)(=O)[CH]F + [H] | 101.0

C=CCOC(=O)c1cccc(C(N)=O)c1

- C-C: [CH]=C + [CH2]OC(=O)c1cccc(C(N)=O)c1 | 99.7
- C-O: [CH2]C=C + NC(=O)c1cccc(C([O])=O)c1 | 74.7
- C-O: C=CC[O] + NC(=O)c1cccc([C]=O)c1 | 101.0
- C-C: C=CCO[C]=O + NC(=O)c1c[c]ccc1 | 108.0
- C-C: C=CCOC(=O)c1c[c]ccc1 + N[C]=O | 101.0
- C-N: C=CCOC(=O)c1cccc([C]=O)c1 + [NH2] | 98.7
- C-H: [CH]=CCOC(=O)c1cccc(C(N)=O)c1 + [H] | 111.3
- C-H: C=[C]COC(=O)c1cccc(C(N)=O)c1 + [H] | 109.8
- C-H: C=C[CH]OC(=O)c1cccc(C(N)=O)c1 + [H] | 83.3
- C-H: C=CCOC(=O)c1[c]ccc(C(N)=O)c1 + [H] | 113.9
- C-H: C=CCOC(=O)c1c[c]cc(C(N)=O)c1 + [H] | 113.1
- C-H: C=CCOC(=O)c1cc[c]c(C(N)=O)c1 + [H] | 111.5
- N-H: C=CCOC(=O)c1cccc(C([NH])=O)c1 + [H] | 111.0
- C-H: C=CCOC(=O)c1[c]c(C(N)=O)ccc1 + [H] | 111.9

O=C(O)Cc1ccc(S)[nH]1

- C-O: O=[C]Cc1ccc(S)[nH]1 + [OH] | 110.0
- C-C: O=[C]O + [CH2]c1ccc(S)[nH]1 | 78.5
- C-C: [CH2]C(=O)O + Sc1cc[c][nH]1 | 107.2
- C-S: O=C(O)Cc1cc[c][nH]1 + [SH] | 95.5
- C-H: O=C(O)[CH]c1ccc(S)[nH]1 + [H] | 76.6
- C-H: O=C(O)Cc1[c]cc(S)[nH]1 + [H] | 119.1
- C-H: O=C(O)Cc1c[c]c(S)[nH]1 + [H] | 120.0
- S-H: O=C(O)Cc1ccc([S])[nH]1 + [H] | 71.1
- N-H: O=C(O)CC1=CC=C(S)[N]1 + [H] | 87.2

CC(Cc1ccccc1)N(C)C

- C-C: [CH3] + CN(C)[CH]Cc1ccccc1 | 81.2
- C-C: C[CH]N(C)C + [CH2]c1ccccc1 | 68.6
- C-C: [CH2]C(C)N(C)C + [c]1ccccc1 | 102.7
- C-N: C[CH]Cc1ccccc1 + C[N]C | 77.6
- C-N: C[N]C(C)Cc1ccccc1 + [CH3] | 76.1
- C-H: [CH2]C(Cc1ccccc1)N(C)C + [H] | 101.8
- C-H: C[C](Cc1ccccc1)N(C)C + [H] | 91.9
- C-H: CC([CH]c1ccccc1)N(C)C + [H] | 88.4
- C-H: CC(Cc1[c]cccc1)N(C)C + [H] | 112.3
- C-H: CC(Cc1c[c]ccc1)N(C)C + [H] | 112.4
- C-H: CC(Cc1cc[c]cc1)N(C)C + [H] | 112.9
- C-H: [CH2]N(C)C(C)Cc1ccccc1 + [H] | 90.8

O=C(CCl)NCCc1ccccc1

- C-C: O=[C]NCCc1ccccc1 + [CH2]Cl | 86.0
- C-Cl: [CH2]C(=O)NCCc1ccccc1 + [Cl] | 80.3
- C-N: O=[C]CCl + [NH]CCc1ccccc1 | 100.1
- C-N: [NH]C(=O)CCl + [CH2]Cc1ccccc1 | 101.0
- C-C: [CH2]NC(=O)CCl + [CH2]c1ccccc1 | 72.6
- C-C: [CH2]CNC(=O)CCl + [c]1ccccc1 | 104.5
- C-H: O=C([CH]Cl)NCCc1ccccc1 + [H] | 93.2
- N-H: O=C(CCl)[N]CCc1ccccc1 + [H] | 111.2
- C-H: O=C(CCl)N[CH]Cc1ccccc1 + [H] | 93.5
- C-H: O=C(CCl)NC[CH]c1ccccc1 + [H] | 90.6
- C-H: O=C(CCl)NCCc1[c]cccc1 + [H] | 112.4
- C-H: O=C(CCl)NCCc1c[c]ccc1 + [H] | 112.6
- C-H: O=C(CCl)NCCc1cc[c]cc1 + [H] | 113.0